Enthalpies of homolysis, calculated (isolated molecules, 298.15 K, some bonds left out, ±1.8 kJ/mol)

**OC(Br)CCl**

bond: radicals formed | enthalpy of homolysis (kJ/mol)
C-O: [OH] (hydroxyl radical) + ClC[CH]Br | 400.5
C-Br: O[CH]CCl + [Br] (bromine atom) | 278.1
C-C: O[CH]Br + [CH2]Cl | 360.3
C-Cl: [CH2]C(O)Br + [Cl] (chlorine atom) | 341.3
O-H: [O]C(Br)CCl + [H] (hydrogen atom) | 450.0
C-H: O[C](Br)CCl + [H] (hydrogen atom) | 405.9
C-H: OC(Br)[CH]Cl + [H] (hydrogen atom) | 402.6

**O=CC1CC(C(=O)O)C1**

C-C: [CH]=O (formyl radical) + O=C(O)C1C[CH]C1 | 352.3
C-C: O=CC1C[CH]C1 + O=[C]O | 390.0
C-O: O=[C]C1CC(C=O)C1 + [OH] (hydroxyl radical) | 456.8
C-H: O=[C]C1CC(C(=O)O)C1 + [H] (hydrogen atom) | 373.8
C-H: O=C[C]1CC(C(=O)O)C1 + [H] (hydrogen atom) | 377.4
C-H: O=CC1[CH]C(C(=O)O)C1 + [H] (hydrogen atom) | 423.0
C-H: O=CC1C[C](C(=O)O)C1 + [H] (hydrogen atom) | 390.1
O-H: [O]C(=O)C1CC(C=O)C1 + [H] (hydrogen atom) | 459.1

**C#CCC=COCBr**

C-C: [C]#C + [CH2]C=COCBr | 454.9
C-C: C#C[CH2] + [CH]=COCBr | 377.7
C-O: [CH]=CCC#C + [O]CBr | 414.1
C-O: C#CCC=C[O] + [CH2]Br | 259.6
C-Br: C#CCC=CO[CH2] + [Br] (bromine atom) | 287.6
C-H: [C]#CCC=COCBr + [H] (hydrogen atom) | 558.5
C-H: C#C[CH]C=COCBr + [H] (hydrogen atom) | 326.3
C-H: C#CC[C]=COCBr + [H] (hydrogen atom) | 463.8
C-H: C#CCC=[C]OCBr + [H] (hydrogen atom) | 461.9
C-H: C#CCC=CO[CH]Br + [H] (hydrogen atom) | 408.7

**CC[SiH2]OCC=O**

C-C: [CH3] (methyl radical) + [CH2][SiH2]OCC=O | 360.7
C-Si: [CH2]C (ethyl radical) + O=CCO[SiH2] | 368.3
O-Si: CC[SiH2] + [O]CC=O | 486.5
C-O: CC[SiH2][O] + [CH2]C=O | 367.3
C-C: [CH2]O[SiH2]CC + [CH]=O (formyl radical) | 332.6
C-H: [CH2]C[SiH2]OCC=O + [H] (hydrogen atom) | 411.2
C-H: C[CH][SiH2]OCC=O + [H] (hydrogen atom) | 404.3
Si-H: CC[SiH]OCC=O + [H] (hydrogen atom) | 392.3
C-H: CC[SiH2]O[CH]C=O + [H] (hydrogen atom) | 335.7
C-H: CC[SiH2]OC[C]=O + [H] (hydrogen atom) | 374.9

**N#CCOCO**

C-C: [C]#N + [CH2]OCO | 479.1
C-O: [CH2]C#N + [O]CO | 310.4
C-O: N#CC[O] + [CH2]O | 384.3
C-O: [CH2]OCC#N + [OH] (hydroxyl radical) | 415.7
C-H: N#C[CH]OCO + [H] (hydrogen atom) | 366.7
C-H: N#CCO[CH]O + [H] (hydrogen atom) | 410.9
O-H: N#CCOC[O] + [H] (hydrogen atom) | 440.8

**C1CNC2SC2C1**

C-H: [CH]1CNC2SC2C1 + [H] (hydrogen atom) | 408.2
C-H: [CH]1CCC2SC2N1 + [H] (hydrogen atom) | 388.4
C-H: C1CN[C]2SC2C1 + [H] (hydrogen atom) | 405.8